Computed conformers (isolated molecules, atoms numbered as in the SMILES, hydrogens last, from a machine-learned potential, ±0.1 kcal/mol)

CP(C)[C@@H]1CSCN[C@H]1C(=O)C[C@H]1CCCNCNC1:

conformer: shape, ΔE (kcal/mol)
1: C1-P2-C4-C5 34°; N8-C9-C10-O11 102°; C9-C10-C12-C13 136°; C10-C12-C13-C14 176°, 0.00
2: C1-P2-C4-C5 165°; N8-C9-C10-O11 104°; C9-C10-C12-C13 136°; C10-C12-C13-C14 175°, 0.31
3: C1-P2-C4-C5 -147°; N8-C9-C10-O11 42°; C9-C10-C12-C13 -171°; C10-C12-C13-C14 157°; P2 on C4 axial; C10 on C9 axial, 2.68
4: C1-P2-C4-C5 -158°; N8-C9-C10-O11 -5°; C9-C10-C12-C13 154°; C10-C12-C13-C14 165°; P2 on C4 axial; C10 on C9 axial, 3.82
5: C1-P2-C4-C5 -44°; N8-C9-C10-O11 -5°; C9-C10-C12-C13 151°; C10-C12-C13-C14 166°; P2 on C4 axial; C10 on C9 axial, 4.33

N[C@@H](C(=O)NCC1CCC1)C(F)(F)F:

1: H15-N1-C2-C3 -37°; N1-C2-C3-O4 27°; C2-C3-N5-C6 -173°; C3-N5-C6-C7 96°; N5-C6-C7-C8 53°, 0.00
2: H15-N1-C2-C3 -158°; N1-C2-C3-O4 24°; C2-C3-N5-C6 -170°; C3-N5-C6-C7 80°; N5-C6-C7-C8 66°, 0.11
3: H15-N1-C2-C3 167°; N1-C2-C3-O4 164°; C2-C3-N5-C6 -174°; C3-N5-C6-C7 79°; N5-C6-C7-C8 172°, 0.27
4: H15-N1-C2-C3 168°; N1-C2-C3-O4 160°; C2-C3-N5-C6 -177°; C3-N5-C6-C7 96°; N5-C6-C7-C8 53°, 0.33
5: H15-N1-C2-C3 68°; N1-C2-C3-O4 -157°; C2-C3-N5-C6 172°; C3-N5-C6-C7 -81°; N5-C6-C7-C8 -172°, 0.36

CN(C)/C(O)=C\C(=O)CC(C)(C)C:

1: C1-N2-C4-O5 -154°; N2-C4-O5-H20 26°; C4-C6-C7-O8 9°; C6-C7-C9-C10 93°; C7-C9-C10-C11 58°, 0.00
2: C1-N2-C4-O5 155°; N2-C4-O5-H20 -27°; C4-C6-C7-O8 -8°; C6-C7-C9-C10 101°; C7-C9-C10-C11 -176°, 0.14
3: C1-N2-C4-O5 -45°; N2-C4-O5-H20 -26°; C4-C6-C7-O8 -7°; C6-C7-C9-C10 -145°; C7-C9-C10-C11 170°, 0.80